**Reaction energies, computed (isolated molecules, 298.15 K, ±0.04 eV)**

reaction                                                                                                         heat of reaction (eV)
NCCC(=O)Nc1cccc(F)c1 + methane, C ⇌ CC(=O)Nc1cccc(F)c1 + ethylamine, CCN                                         0.274
NCCC(=O)Nc1cccc(F)c1 + chlorine, ClCl ⇌ NC(Cl)CC(=O)Nc1cccc(F)c1 + hydrogen chloride, Cl                         -1.445
NCCC(=O)Nc1cccc(F)c1 + chlorine, ClCl ⇌ NCCC(=O)Nc1ccc(Cl)c(F)c1 + hydrogen chloride, Cl                         -1.158
NCCC(=O)Nc1cccc(F)c1 + nitric acid, O[N+](=O)[O-] ⇌ NCCC(=O)Nc1cccc(F)c1[N+](=O)[O-] + water, O                  -0.980
NCCC(=O)Nc1cccc([N+](=O)[O-])c1 + chlorine, ClCl ⇌ NC(Cl)CC(=O)Nc1cccc([N+](=O)[O-])c1 + hydrogen chloride, Cl   -1.432
NCCC(=O)Nc1cccc([N+](=O)[O-])c1 + chlorine, ClCl ⇌ NCCC(=O)Nc1cc([N+](=O)[O-])ccc1Cl + hydrogen chloride, Cl     -1.218
NCCC(=O)Nc1cccc([N+](=O)[O-])c1 + water, O ⇌ NCCC(=O)O + Nc1cccc([N+](=O)[O-])c1                                 0.164
NCCC(=O)Nc1cccc([N+](=O)[O-])c1 + 3 hydrogen, [H][H] ⇌ NCCC(=O)Nc1cccc(N)c1 + 2 water, O                         -4.726
NCc1cccc(NC(=O)CBr)c1 + methane, C ⇌ methylamine, CN + Cc1cccc(NC(=O)CBr)c1                                      0.185
NCc1cccc(NC(=O)CBr)c1 + chlorine, ClCl ⇌ NCc1cccc(NC(=O)CBr)c1Cl + hydrogen chloride, Cl                         -1.297
NCc1cccc(NC(=O)CBr)c1 + nitric acid, O[N+](=O)[O-] ⇌ NCc1ccc([N+](=O)[O-])c(NC(=O)CBr)c1 + water, O              -1.277
NCc1cccc(NC(=O)CBr)c1 + ammonia, N ⇌ NCC(=O)Nc1cccc(CN)c1 + hydrogen bromide, Br                                 0.070
NCc1cccc(NC(=O)CC(=O)O)c1 + chlorine, ClCl ⇌ NC(Cl)c1cccc(NC(=O)CC(=O)O)c1 + hydrogen chloride, Cl               -1.463
NCc1cccc(NC(=O)CC(=O)O)c1 + methanol, CO ⇌ COC(=O)CC(=O)Nc1cccc(CN)c1 + water, O                                 -0.238
NCc1cccc(NC(=O)CC(=O)O)c1 + chlorine, ClCl ⇌ NCc1cc(NC(=O)CC(=O)O)ccc1Cl + hydrogen chloride, Cl                 -1.302
NCc1cccc(NC(=O)CC(=O)O)c1 + methane, C ⇌ CC(=O)Nc1cccc(CN)c1 + acetic acid, CC(=O)O                              0.093
NCc1cccc(NC(=O)CC(F)(F)F)c1 + nitric acid, O[N+](=O)[O-] ⇌ NCc1cccc(NC(=O)CC(F)(F)F)c1[N+](=O)[O-] + water, O    -1.178
NCc1cccc(NC(=O)CC(F)(F)F)c1 + methane, C ⇌ CC(=O)Nc1cccc(CN)c1 + CC(F)(F)F                                       -0.075
NCc1cccc(NC(=O)CC(F)(F)F)c1 + water, O ⇌ NCc1cccc(N)c1 + O=C(O)CC(F)(F)F                                         0.163
NCc1cccc(NC(=O)CC(F)(F)F)c1 + nitric acid, O[N+](=O)[O-] ⇌ NCc1ccc([N+](=O)[O-])c(NC(=O)CC(F)(F)F)c1 + water, O  -1.303
NCc1cccc(NC(=O)CC2CC2)c1 + methane, C ⇌ CC(=O)Nc1cccc(CN)c1 + methylcyclopropane, CC1CC1                         0.143
NCc1cccc(NC(=O)CC2CC2)c1 + chlorine, ClCl ⇌ NCc1ccc(Cl)c(NC(=O)CC2CC2)c1 + hydrogen chloride, Cl                 -1.341
NCc1cccc(NC(=O)CC2CC2)c1 + methane, C ⇌ ethylcyclopropane, CCC1CC1 + NCc1cccc(NC=O)c1                            0.388
NCc1cccc(NC(=O)CC2CC2)c1 + chlorine, ClCl ⇌ NCc1cccc(NC(=O)C(Cl)C2CC2)c1 + hydrogen chloride, Cl                 -1.277
NCc1cccc(NC(=O)CF)c1 + water, O ⇌ NCc1cccc(N)c1 + O=C(O)CF                                                       0.288
NCc1cccc(NC(=O)CF)c1 + chlorine, ClCl ⇌ NCc1cccc(NC(=O)C(F)Cl)c1 + hydrogen chloride, Cl                         -1.163
NCc1cccc(NC(=O)CF)c1 + methane, C ⇌ CC(=O)Nc1cccc(CN)c1 + fluoromethane, CF                                      0.205
NCc1cccc(NC(=O)CF)c1 + chlorine, ClCl ⇌ NCc1ccc(Cl)c(NC(=O)CF)c1 + hydrogen chloride, Cl                         -1.287
NCc1cccc(NC(=O)CS)c1 + methane, C ⇌ CC(=O)Nc1cccc(CN)c1 + methanethiol, CS                                       0.163
NCc1cccc(NC(=O)CS)c1 + chlorine, ClCl ⇌ NCc1cccc(NC(=O)C(S)Cl)c1 + hydrogen chloride, Cl                         -1.072
NCc1cccc(NC(=O)CS)c1 + chlorine, ClCl ⇌ NCc1cc(NC(=O)CS)ccc1Cl + hydrogen chloride, Cl                           -1.289
NCc1cccc(NC(=O)CS)c1 + chlorine, ClCl ⇌ NCc1ccc(Cl)c(NC(=O)CS)c1 + hydrogen chloride, Cl                         -1.294